**Conformers, computed (isolated molecules, atoms numbered as in the SMILES, hydrogens last, ±0.004 eV)**

O=C(O)C[C@@H]1C[C@@H]1c1ccc(F)cc1:

conformer: shape | energy above the lowest (eV)
- 1: O1-C2-O3-H15 0°; O1-C2-C4-C5 2°; C2-C4-C5-C6 158°; C6-C7-C8-C9 30° | 0.000
- 2: O1-C2-O3-H15 0°; O1-C2-C4-C5 -4°; C2-C4-C5-C6 -85°; C6-C7-C8-C9 29° | 0.059
- 3: O1-C2-O3-H15 -1°; O1-C2-C4-C5 106°; C2-C4-C5-C6 -79°; C6-C7-C8-C9 31° | 0.072
- 4: O1-C2-O3-H15 -1°; O1-C2-C4-C5 -156°; C2-C4-C5-C6 153°; C6-C7-C8-C9 30° | 0.074

O=C(O)C[C@@H]1C[C@H]1c1ccc(F)cc1:

- 1: O1-C2-O3-H15 0°; O1-C2-C4-C5 3°; C2-C4-C5-C6 154°; C6-C7-C8-C9 127° | 0.000
- 2: O1-C2-O3-H15 0°; O1-C2-C4-C5 -7°; C2-C4-C5-C6 -87°; C6-C7-C8-C9 32° | 0.029
- 3: O1-C2-O3-H15 -1°; O1-C2-C4-C5 112°; C2-C4-C5-C6 -78°; C6-C7-C8-C9 36° | 0.043
- 4: O1-C2-O3-H15 -1°; O1-C2-C4-C5 -129°; C2-C4-C5-C6 147°; C6-C7-C8-C9 121° | 0.060
- 5: O1-C2-O3-H15 0°; O1-C2-C4-C5 -8°; C2-C4-C5-C6 -86°; C6-C7-C8-C9 127° | 0.068

CP(C)CO/C=C\C(N)=O:

- 1: C1-P2-C4-O5 -47°; P2-C4-O5-C6 -94°; C4-O5-C6-C7 168°; C6-C7-C8-N9 0°; C7-C8-N9-H21 173° | 0.000
- 2: C1-P2-C4-O5 52°; P2-C4-O5-C6 -98°; C4-O5-C6-C7 166°; C6-C7-C8-N9 -1°; C7-C8-N9-H21 13° | 0.000
- 3: C1-P2-C4-O5 51°; P2-C4-O5-C6 178°; C4-O5-C6-C7 179°; C6-C7-C8-N9 1°; C7-C8-N9-H21 -3° | 0.013
- 4: C1-P2-C4-O5 71°; P2-C4-O5-C6 72°; C4-O5-C6-C7 -172°; C6-C7-C8-N9 1°; C7-C8-N9-H21 -176° | 0.044
- 5: C1-P2-C4-O5 -179°; P2-C4-O5-C6 94°; C4-O5-C6-C7 -165°; C6-C7-C8-N9 1°; C7-C8-N9-H21 178° | 0.076